Computed tautomers (isolated molecules, 298.15 K, ±0.016 eV):

| tautomer A | tautomer B | ΔH (A to B) (eV) | ΔG (A to B) (eV) | B at equilibrium (%) |
| --- | --- | --- | --- | --- |
| C1Nc2nn[nH]c21 | C1Nc2n[nH]nc21 | -0.209 | -0.213 | >99 |
| C1Nc2nn[nH]c21 | C1N=C2NNN=C12 | 0.715 | 0.711 | <1 |
| C1Nc2nn[nH]c21 | C1Nc2[nH]nnc21 | 0.032 | 0.030 | 24 |
| CC(=O)C(=O)CO | CC(=O)C(O)=CO | -0.128 | -0.105 | 98 |
| CC(=O)C(=O)CO | CC(O)=C(O)C=O | -0.070 | -0.017 | 66 |
| CC(=O)C(=O)CO | CC(=O)C(O)C=O | -0.016 | 0.002 | 48 |
| CC(=O)C(=O)CO | CC(O)C(=O)C=O | 0.238 | 0.255 | <1 |
| O=C1OCCC1Br | OC1=C(Br)CCO1 | 1.026 | 1.004 | <1 |
| CC(=O)NCOCCF | C=C(O)NCOCCF | 1.035 | 1.087 | <1 |
| CC(=O)NCOCCF | CC(O)=NCOCCF | 0.505 | 0.548 | <1 |
| COC(C)OC(C)=O | C=C(O)OC(C)OC | 1.127 | 1.179 | <1 |
| C=CC(S)OC(C)=O | C=CC(S)OC(=C)O | 1.182 | 1.192 | <1 |
| NC(=O)c1ccncn1 | N=C(O)c1ccncn1 | 0.508 | 0.532 | <1 |
| CC(=O)CC=NCS | CC(O)=CC=NCS | -0.155 | -0.103 | 98 |
| CC(=O)CC=NCS | C=C(O)C=CNCS | 0.395 | 0.439 | <1 |
| CC(=O)CC=NCS | C=C(O)CC=NCS | 0.436 | 0.475 | <1 |
| CCOC(=O)C(O)O | CCOC(O)C(=O)O | -0.011 | -0.005 | 55 |
| CCOC(=O)C(O)O | CCOC(O)=C(O)O | 1.223 | 1.221 | <1 |
| CCC(=O)CCC(=O)F | CCC(O)=CC=C(O)F | 1.325 | 1.373 | <1 |
| CCC(=O)CCC(=O)F | CC=C(O)CCC(=O)F | 0.490 | 0.507 | <1 |
| CCC(=O)CCC(=O)F | CCC(O)=CCC(=O)F | 0.518 | 0.543 | <1 |
| CCC(=O)CCC(=O)F | CCC(=O)CC=C(O)F | 0.908 | 0.951 | <1 |
| CC(O)=CC(F)F | C=C(O)CC(F)F | 0.053 | 0.047 | 14 |
| CC(O)=CC(F)F | CC(=O)CC(F)F | -0.414 | -0.444 | >99 |
| CC(=S)OCC(F)F | C=C(S)OCC(F)F | 0.635 | 0.639 | <1 |